Geometry (calculated, gas phase, Å, at the energy minimum)

24
C9H14O
H 1.430 2.390 0.059
H -0.425 -0.551 1.141
H -1.500 1.482 0.468
H 1.894 -0.063 0.592
H -0.628 2.780 1.410
H -1.968 -1.002 -0.646
C -0.506 2.983 -0.808
H 1.831 -1.136 -0.812
C -0.732 2.240 0.481
O -0.576 0.203 -1.548
H 0.120 -4.025 2.261
C -0.003 -1.134 0.321
H -0.731 -1.860 -1.585
C -0.909 -1.022 -0.902
C -0.067 -2.997 1.987
H -0.497 -2.350 2.741
H -0.250 4.030 -0.755
C 0.505 1.984 -0.332
H 1.318 0.862 -1.949
H 0.651 -3.211 0.034
C 1.254 -0.436 -0.204
C 0.220 -2.538 0.770
C 0.687 0.683 -1.076
H -1.118 2.688 -1.646

Structure: C=C[C@@H]1CO[C@@H](C2CC2)C1

22
C7H13NO
H 0.604 2.040 0.893
N 1.050 1.648 2.882
H 0.604 1.290 3.718
H -1.202 -1.909 -1.979
C 0.137 1.555 1.754
H 1.886 -1.372 -0.524
H 0.579 0.510 -1.314
H -1.511 1.030 -0.196
H 0.225 0.197 -3.684
H -0.771 2.114 1.987
H -1.831 -0.677 0.110
C -0.245 0.140 1.354
C -0.005 -0.355 -0.994
C -0.386 -0.664 -3.447
H -0.828 -1.203 -4.271
C -1.045 0.076 0.048
H 1.845 1.047 2.705
C -0.583 -1.041 -2.184
O 0.964 -0.599 1.123
H -0.785 -0.337 2.178
H 0.418 -2.241 -0.025
C 0.878 -1.250 -0.134

Structure: C=C[C@@H]1CO[C@@H](CN)C1

22
C7H13NO
H -0.138 -0.574 3.890
H -0.894 -2.288 0.478
H 0.561 -0.574 -2.755
H -0.287 1.839 0.721
O -1.117 -0.845 -0.956
C 0.826 -0.643 3.403
H -1.133 -0.227 1.716
C 0.938 -0.534 2.080
H -0.361 2.145 -2.232
H 1.085 0.768 -3.509
H -1.321 0.883 -3.007
H 0.624 -1.728 -0.258
C -0.522 1.067 -2.282
C -0.361 -1.415 0.105
H -1.986 1.000 -0.727
H 1.691 -0.801 4.031
C -0.204 -0.313 1.148
H 1.919 -0.607 1.618
H 0.979 0.947 -0.146
N 0.737 0.415 -2.628
C -0.992 0.586 -0.922
C -0.044 0.900 0.230

Structure: C=C[C@@H]1CO[C@H](CN)C1

30
C13H16O
C 1.693 0.170 1.440
C -1.733 -1.165 0.814
C 1.704 -1.006 0.469
H -0.175 0.977 0.737
H -2.797 2.085 -2.360
C -1.745 -0.619 -0.587
H -2.482 -0.650 1.419
C -2.343 0.608 -0.871
C -0.381 -1.033 1.517
H -2.833 1.156 -0.076
C -1.128 -1.317 -1.629
C 0.184 0.385 1.582
H -0.622 -1.346 -3.711
O 0.601 -1.824 0.836
H 3.842 1.547 2.489
C -1.700 0.435 -3.186
H -1.996 -2.224 0.803
H 1.583 -0.647 -0.560
H 2.611 -1.606 0.530
C 2.433 1.362 0.934
H -0.484 -1.444 2.525
H -0.660 -2.268 -1.419
H 2.080 1.771 -0.008
H 2.114 -0.151 2.395
H -0.088 0.898 2.502
C -2.324 1.134 -2.160
H -1.684 0.839 -4.188
C 3.469 1.931 1.549
C -1.104 -0.793 -2.916
H 3.967 2.793 1.130

Structure: C=C[C@@H]1CO[C@H](Cc2ccccc2)C1

17
C6H9FO
F 0.910 0.912 -2.500
O 1.953 0.860 -0.490
H -0.465 1.795 0.341
C -1.720 -1.806 1.081
H -1.209 1.234 -1.171
H -2.308 -2.080 1.944
H -1.808 -2.427 0.199
H 1.590 -0.042 1.318
C 0.952 1.461 -1.220
C -0.083 -0.304 -0.061
H -0.847 -0.137 1.993
H -0.244 -0.976 -0.903
C 1.415 -0.242 0.260
C -0.346 1.135 -0.519
C -0.918 -0.743 1.095
H 1.190 2.513 -1.348
H 1.939 -1.152 -0.021

Structure: C=C[C@@H]1CO[C@@H](F)C1

19
C6H9N3O
H 1.888 3.013 2.012
N 0.012 -1.580 -1.850
H 1.953 2.678 0.195
O -1.656 -0.823 -0.314
H -0.772 -2.634 -0.200
H 0.357 -1.260 1.460
C -1.277 0.506 0.081
C -0.505 -1.610 -0.461
H 0.362 1.149 2.320
H 0.699 0.834 -0.721
C 0.250 0.515 0.220
N -0.817 -1.980 -2.675
H -1.765 0.721 1.033
H -1.629 1.217 -0.664
C 0.733 1.390 1.328
N -1.503 -2.321 -3.509
C 1.568 2.415 1.172
C 0.544 -0.975 0.424
H 1.556 -1.256 0.148

Structure: C=C[C@@H]1CO[C@@H](N=[N+]=[N-])C1